**Effects of one substituent (calculated, gas phase, 298.15 K, ±2 kJ/mol)**

Bond dissociation enthalpy:

substituent,molecule,product,bond dissociation enthalpy (kJ/mol)
mercapto,O=C(NCS)NCCc1ccccc1,O=C([N]CS)NCCc1ccccc1 + [H],422
methylthio,CSCNC(=O)NCCc1ccccc1,CSC[N]C(=O)NCCc1ccccc1 + [H],422
cyclopropyl,O=C(NCCc1ccccc1)NCC1CC1,O=C([N]CC1CC1)NCCc1ccccc1 + [H],423
H,CNC(=O)NCCc1ccccc1,C[N]C(=O)NCCc1ccccc1 + [H],425
aminomethyl,NCCNC(=O)NCCc1ccccc1,NCC[N]C(=O)NCCc1ccccc1 + [H],426
tert-butyl,CC(C)(C)CNC(=O)NCCc1ccccc1,CC(C)(C)C[N]C(=O)NCCc1ccccc1 + [H],427
isopropyl,CC(C)CNC(=O)NCCc1ccccc1,CC(C)C[N]C(=O)NCCc1ccccc1 + [H],427
ethyl,CCCNC(=O)NCCc1ccccc1,CCC[N]C(=O)NCCc1ccccc1 + [H],428
vinyl,C=CCNC(=O)NCCc1ccccc1,C=CC[N]C(=O)NCCc1ccccc1 + [H],428
hydroxymethyl,O=C(NCCO)NCCc1ccccc1,O=C([N]CCO)NCCc1ccccc1 + [H],428
ethynyl,C#CCNC(=O)NCCc1ccccc1,C#CC[N]C(=O)NCCc1ccccc1 + [H],429
methyl,CCNC(=O)NCCc1ccccc1,CC[N]C(=O)NCCc1ccccc1 + [H],429
amino,NCNC(=O)NCCc1ccccc1,NC[N]C(=O)NCCc1ccccc1 + [H],432
cyano,N#CCNC(=O)NCCc1ccccc1,N#CC[N]C(=O)NCCc1ccccc1 + [H],433
carboxy,O=C(O)CNC(=O)NCCc1ccccc1,O=C(O)C[N]C(=O)NCCc1ccccc1 + [H],433
trifluoromethyl,O=C(NCCc1ccccc1)NCC(F)(F)F,O=C([N]CC(F)(F)F)NCCc1ccccc1 + [H],433
acetyl,CC(=O)CNC(=O)NCCc1ccccc1,CC(=O)C[N]C(=O)NCCc1ccccc1 + [H],433
bromo,O=C(NCBr)NCCc1ccccc1,O=C([N]CBr)NCCc1ccccc1 + [H],434
carbamoyl,NC(=O)CNC(=O)NCCc1ccccc1,NC(=O)C[N]C(=O)NCCc1ccccc1 + [H],434
formyl,O=CCNC(=O)NCCc1ccccc1,O=CC[N]C(=O)NCCc1ccccc1 + [H],435
methoxy,COCNC(=O)NCCc1ccccc1,COC[N]C(=O)NCCc1ccccc1 + [H],436
hydroxy,O=C(NCO)NCCc1ccccc1,O=C([N]CO)NCCc1ccccc1 + [H],437
fluoro,O=C(NCF)NCCc1ccccc1,O=C([N]CF)NCCc1ccccc1 + [H],438
methoxycarbonyl,COC(=O)CNC(=O)NCCc1ccccc1,COC(=O)C[N]C(=O)NCCc1ccccc1 + [H],438
methylsulfonyl,CS(=O)(=O)CNC(=O)NCCc1ccccc1,CS(=O)(=O)C[N]C(=O)NCCc1ccccc1 + [H],439
chloro,O=C(NCCl)NCCc1ccccc1,O=C([N]CCl)NCCc1ccccc1 + [H],443
acetamido,CC(=O)NCNC(=O)NCCc1ccccc1,CC(=O)NC[N]C(=O)NCCc1ccccc1 + [H],443
dimethylamino,CN(C)CNC(=O)NCCc1ccccc1,CN(C)C[N]C(=O)NCCc1ccccc1 + [H],444
acetoxy,CC(=O)OCNC(=O)NCCc1ccccc1,CC(=O)OC[N]C(=O)NCCc1ccccc1 + [H],447
nitro,O=C(NCCc1ccccc1)NC[N+](=O)[O-],O=C([N]C[N+](=O)[O-])NCCc1ccccc1 + [H],450

substituent,molecule,product,bond dissociation enthalpy (kJ/mol)
carbamoyl,COC(=O)c1ccc(C(N)=O)s1,COC(=O)c1c[c]c(C(N)=O)s1 + [H],480
tert-butyl,COC(=O)c1ccc(C(C)(C)C)s1,COC(=O)c1c[c]c(C(C)(C)C)s1 + [H],481
phenyl,COC(=O)c1ccc(-c2ccccc2)s1,COC(=O)c1c[c]c(-c2ccccc2)s1 + [H],483
acetyl,COC(=O)c1ccc(C(C)=O)s1,COC(=O)c1c[c]c(C(C)=O)s1 + [H],483
isopropyl,COC(=O)c1ccc(C(C)C)s1,COC(=O)c1c[c]c(C(C)C)s1 + [H],484
aminomethyl,COC(=O)c1ccc(CN)s1,COC(=O)c1c[c]c(CN)s1 + [H],484
ethyl,CCc1ccc(C(=O)OC)s1,CCc1[c]cc(C(=O)OC)s1 + [H],484
methyl,COC(=O)c1ccc(C)s1,COC(=O)c1c[c]c(C)s1 + [H],484
cyclopropyl,COC(=O)c1ccc(C2CC2)s1,COC(=O)c1c[c]c(C2CC2)s1 + [H],484
dimethylamino,COC(=O)c1ccc(N(C)C)s1,COC(=O)c1c[c]c(N(C)C)s1 + [H],484
hydroxymethyl,COC(=O)c1ccc(CO)s1,COC(=O)c1c[c]c(CO)s1 + [H],485
benzyl,COC(=O)c1ccc(Cc2ccccc2)s1,COC(=O)c1c[c]c(Cc2ccccc2)s1 + [H],485
H,COC(=O)c1cccs1,COC(=O)c1c[c]cs1 + [H],485
vinyl,C=Cc1ccc(C(=O)OC)s1,C=Cc1[c]cc(C(=O)OC)s1 + [H],485
formyl,COC(=O)c1ccc(C=O)s1,COC(=O)c1c[c]c(C=O)s1 + [H],487
acetamido,COC(=O)c1ccc(NC(C)=O)s1,COC(=O)c1c[c]c(NC(C)=O)s1 + [H],487
methoxy,COC(=O)c1ccc(OC)s1,COC(=O)c1c[c]c(OC)s1 + [H],487
amino,COC(=O)c1ccc(N)s1,COC(=O)c1c[c]c(N)s1 + [H],487
methylthio,COC(=O)c1ccc(SC)s1,COC(=O)c1c[c]c(SC)s1 + [H],487
mercapto,COC(=O)c1ccc(S)s1,COC(=O)c1c[c]c(S)s1 + [H],488
hydroxy,COC(=O)c1ccc(O)s1,COC(=O)c1c[c]c(O)s1 + [H],488
ethynyl,C#Cc1ccc(C(=O)OC)s1,C#Cc1[c]cc(C(=O)OC)s1 + [H],489
carboxy,COC(=O)c1ccc(C(=O)O)s1,COC(=O)c1c[c]c(C(=O)O)s1 + [H],490
methoxycarbonyl,COC(=O)c1ccc(C(=O)OC)s1,COC(=O)c1[c]cc(C(=O)OC)s1 + [H],490
bromo,COC(=O)c1ccc(Br)s1,COC(=O)c1c[c]c(Br)s1 + [H],491
trifluoromethyl,COC(=O)c1ccc(C(F)(F)F)s1,COC(=O)c1c[c]c(C(F)(F)F)s1 + [H],491
acetoxy,COC(=O)c1ccc(OC(C)=O)s1,COC(=O)c1c[c]c(OC(C)=O)s1 + [H],491
cyano,COC(=O)c1ccc(C#N)s1,COC(=O)c1c[c]c(C#N)s1 + [H],491
chloro,COC(=O)c1ccc(Cl)s1,COC(=O)c1c[c]c(Cl)s1 + [H],492
methylsulfonyl,COC(=O)c1ccc(S(C)(=O)=O)s1,COC(=O)c1c[c]c(S(C)(=O)=O)s1 + [H],492
fluoro,COC(=O)c1ccc(F)s1,COC(=O)c1c[c]c(F)s1 + [H],494
nitro,COC(=O)c1ccc([N+](=O)[O-])s1,COC(=O)c1c[c]c([N+](=O)[O-])s1 + [H],497

Oxime formation with NO:

substituent,molecule,product,reaction enthalpy (kJ/mol)
bromo,O=C(O)CCC(=O)CBr,O=C(O)CCC(CBr)=NO + O,-48
oxiranyl,O=C(O)CCC(=O)CC1CO1,O=C(O)CCC(CC1CO1)=NO + O,-42
H,CC(=O)CCC(=O)O,CC(CCC(=O)O)=NO + O,-40
benzyl,O=C(O)CCC(=O)CCc1ccccc1,O=C(O)CCC(CCc1ccccc1)=NO + O,-38
hydroxy,O=C(O)CCC(=O)CO,O=C(O)CCC(CO)=NO + O,-36
trimethylsilyl,C[Si](C)(C)CC(=O)CCC(=O)O,C[Si](C)(C)CC(CCC(=O)O)=NO + O,-29
carboxymethyl,O=C(O)CCC(=O)CCC(=O)O,O=C(O)CCC(CCC(=O)O)=NO + O,-27